Computed positions (Å), a relaxed molecule. Atoms in the order of the SMILES, hydrogens last

# CC(=O)N[C@@H]1CC[C@@H](OC(F)(F)F)CC1

atom x y z
C1 -0.650 4.347 1.481
C2 -0.834 2.850 1.489
O3 -1.770 2.313 2.055
N4 0.110 2.134 0.821
C5 0.027 0.691 0.702
C6 1.399 0.123 0.373
C7 1.345 -1.396 0.244
C8 0.310 -1.811 -0.780
O9 0.261 -3.261 -0.769
C10 0.291 -3.848 -1.964
F11 1.430 -3.604 -2.632
F12 0.186 -5.154 -1.797
F13 -0.704 -3.446 -2.769
C14 -1.062 -1.257 -0.450
C15 -1.001 0.264 -0.342
H16 -0.771 4.715 2.495
H17 -1.434 4.788 0.868
H18 0.319 4.656 1.094
H19 0.834 2.624 0.326
H20 -0.299 0.314 1.674
H21 1.748 0.558 -0.571
H22 2.115 0.408 1.144
H23 1.073 -1.841 1.204
H24 2.319 -1.796 -0.038
H25 0.620 -1.480 -1.773
H26 -1.778 -1.565 -1.210
H27 -1.385 -1.686 0.501
H28 -1.975 0.666 -0.068
H29 -0.722 0.697 -1.308